Geometry, computed (gas phase, Å, at the energy minimum)

23
C7H13NOS
C -1.4588 0.5763 0.2918
C 1.0906 -0.9903 -1.8302
N 1.3108 -1.1829 -0.3973
C -0.2874 -0.3440 -1.8214
H -2.6181 1.9668 1.8605
C 0.9487 0.0486 0.2595
C -0.2184 0.6011 -0.6128
H -0.5287 0.1767 -2.7458
S -1.6651 2.2583 0.9672
H -1.0420 -1.1134 -1.6506
H 0.0274 1.6116 -0.9407
H 1.1110 -1.9448 -2.3526
H 1.8703 1.6922 0.7722
H 0.8678 -1.0313 2.1447
O 2.0916 0.9012 0.2735
H -1.2303 -1.4523 0.9495
H 1.8279 -0.3214 -2.2874
C -1.1086 -0.4530 1.3728
C 0.3685 -0.1998 1.6519
H 0.4848 0.6940 2.2664
H 2.2620 -1.4368 -0.1646
H -2.3602 0.3190 -0.2601
H -1.7437 -0.3756 2.2535
SMILES: O[C@@]12CC[C@@H](S)[C@@H]1CCN2